**Bond dissociation enthalpies, calculated (isolated molecules, 298.15 K, some bonds left out, ±2 kJ/mol)**

**CN(C)c1cc(O)cnn1**

bond  radicals formed                             bond dissociation enthalpy (kJ/mol)
C-N   [CH3] (methyl radical) + C[N]c1cc(O)cnn1    317.2
C-H   [CH2]N(C)c1cc(O)cnn1 + [H] (hydrogen atom)  379.8
O-H   CN(C)c1cc([O])cnn1 + [H] (hydrogen atom)    390.7
C-N   C[N]C + Oc1c[c]nnc1                         408.6
C-H   CN(C)c1cc(O)[c]nn1 + [H] (hydrogen atom)    452.3
C-H   CN(C)c1[c]c(O)cnn1 + [H] (hydrogen atom)    460.7
C-O   CN(C)c1c[c]cnn1 + [OH] (hydroxyl radical)   464.7

**NCc1cc(-c2ccc(N)cc2)n[nH]1**

bond  radicals formed                                        bond dissociation enthalpy (kJ/mol)
C-N   [NH2] (amino radical) + [CH2]c1cc(-c2ccc(N)cc2)n[nH]1  310.3
C-H   N[CH]c1cc(-c2ccc(N)cc2)n[nH]1 + [H] (hydrogen atom)    349.4
N-H   [NH]c1ccc(-c2cc(CN)[nH]n2)cc1 + [H] (hydrogen atom)    370.6
N-H   NCC1=CC(c2ccc(N)cc2)=N[N]1 + [H] (hydrogen atom)       405.1
N-H   [NH]Cc1cc(-c2ccc(N)cc2)n[nH]1 + [H] (hydrogen atom)    419.5
C-N   NCc1cc(-c2cc[c]cc2)n[nH]1 + [NH2] (amino radical)      435.3
C-C   [CH2]N + Nc1ccc(-c2c[c][nH]n2)cc1                      436.2
C-H   NCc1cc(-c2[c]cc(N)cc2)n[nH]1 + [H] (hydrogen atom)     469.1
C-H   NCc1cc(-c2c[c]c(N)cc2)n[nH]1 + [H] (hydrogen atom)     472.5
C-H   NCc1[c]c(-c2ccc(N)cc2)n[nH]1 + [H] (hydrogen atom)     501.0
C-C   NCc1c[c]n[nH]1 + Nc1cc[c]cc1                           522.6

**CC(=O)CCC(Cl)c1ccco1**

bond  radicals formed                                 bond dissociation enthalpy (kJ/mol)
C-Cl  CC(=O)CC[CH]c1ccco1 + [Cl] (chlorine atom)      290.6
C-C   [CH2]CC(C)=O + Cl[CH]c1ccco1                    321.0
C-C   C[C]=O (acetyl radical) + [CH2]CC(Cl)c1ccco1    355.3
C-H   CC(=O)CC[C](Cl)c1ccco1 + [H] (hydrogen atom)    355.9
C-C   [CH3] (methyl radical) + O=[C]CCC(Cl)c1ccco1    357.5
C-C   [CH2]C(C)=O + [CH2]C(Cl)c1ccco1                 358.4
C-H   CC(=O)[CH]CC(Cl)c1ccco1 + [H] (hydrogen atom)   389.0
C-H   [CH2]C(=O)CCC(Cl)c1ccco1 + [H] (hydrogen atom)  404.1
C-H   CC(=O)C[CH]C(Cl)c1ccco1 + [H] (hydrogen atom)   417.2
C-C   CC(=O)CC[CH]Cl + [c]1ccco1                      456.9
C-H   CC(=O)CCC(Cl)c1cc[c]o1 + [H] (hydrogen atom)    501.3
C-H   CC(=O)CCC(Cl)c1c[c]co1 + [H] (hydrogen atom)    502.2
C-H   CC(=O)CCC(Cl)c1[c]cco1 + [H] (hydrogen atom)    503.4

**CN=C(CCCO)S(C)=O**

bond  radicals formed                                bond dissociation enthalpy (kJ/mol)
C-S   CN=[C]CCCO + C[S]=O                            219.7
C-S   CN=C(CCCO)[S]=O + [CH3] (methyl radical)       221.2
C-C   [CH2]C(=NC)S(C)=O + [CH2]CO                    347.3
C-H   [CH2]N=C(CCCO)S(C)=O + [H] (hydrogen atom)     363.5
C-H   CN=C([CH]CCO)S(C)=O + [H] (hydrogen atom)      380.3
C-C   [CH2]CC(=NC)S(C)=O + [CH2]O                    381.8
C-C   CN=[C]S(C)=O + [CH2]CCO                        386.2
C-H   CN=C(CC[CH]O)S(C)=O + [H] (hydrogen atom)      397.2
C-O   [CH2]CCC(=NC)S(C)=O + [OH] (hydroxyl radical)  413.8
C-H   CN=C(C[CH]CO)S(C)=O + [H] (hydrogen atom)      416.5
C-H   [CH2]S(=O)C(CCCO)=NC + [H] (hydrogen atom)     425.6
O-H   CN=C(CCC[O])S(C)=O + [H] (hydrogen atom)       460.9

**C#CC1CN1CC(=O)O**

bond  radicals formed                           bond dissociation enthalpy (kJ/mol)
C-N   C#CC1C[N]1 + [CH2]C(=O)O                  312.3
C-H   C#CC1CN1[CH]C(=O)O + [H] (hydrogen atom)  359.7
C-C   C#CC1CN1[CH2] + O=[C]O                    364.6
C-H   C#C[C]1CN1CC(=O)O + [H] (hydrogen atom)   407.1
C-H   C#CC1[CH]N1CC(=O)O + [H] (hydrogen atom)  438.6
C-O   C#CC1CN1C[C]=O + [OH] (hydroxyl radical)  458.3
O-H   C#CC1CN1CC([O])=O + [H] (hydrogen atom)   460.4
C-C   [C]#C + O=C(O)CN1[CH]C1                   543.4
C-H   [C]#CC1CN1CC(=O)O + [H] (hydrogen atom)   549.4

**C=CCC(C=C)C=O**

bond  radicals formed                          bond dissociation enthalpy (kJ/mol)
C-C   [CH2]C=C (allyl radical) + C=C[CH]C=O    228.0
C-C   C=C[CH]CC=C + [CH]=O (formyl radical)    286.0
C-H   C=CC[C](C=C)C=O + [H] (hydrogen atom)    327.3
C-H   C=C[CH]C(C=C)C=O + [H] (hydrogen atom)   360.2
C-H   C=CCC([C]=O)C=C + [H] (hydrogen atom)    374.6
C-C   C=CC[CH]C=O + [CH]=C (vinyl radical)     377.9
C-C   [CH]=C (vinyl radical) + [CH2]C(C=C)C=O  421.5
C-H   C=[C]CC(C=C)C=O + [H] (hydrogen atom)    452.1
C-H   C=[C]C(C=O)CC=C + [H] (hydrogen atom)    454.3
C-H   [CH]=CCC(C=C)C=O + [H] (hydrogen atom)   465.4
C-H   [CH]=CC(C=O)CC=C + [H] (hydrogen atom)   467.0

**C=CC1CC(C(C)=O)CCC1CN**

bond  radicals formed                                    bond dissociation enthalpy (kJ/mol)
C-C   C=CC1[CH]CCC(C(C)=O)C1 + [CH2]N                    342.0
C-C   C=CC1C[CH]CCC1CN + C[C]=O (acetyl radical)         343.2
C-C   C=CC1CC([C]=O)CCC1CN + [CH3] (methyl radical)      351.4
C-N   [CH2]C1CCC(C(C)=O)CC1C=C + [NH2] (amino radical)   356.4
C-H   C=C[C]1CC(C(C)=O)CCC1CN + [H] (hydrogen atom)      356.8
C-H   C=CC1C[C](C(C)=O)CCC1CN + [H] (hydrogen atom)      370.3
C-H   C=CC1CC(C(C)=O)CCC1[CH]N + [H] (hydrogen atom)     386.2
C-H   [CH2]C(=O)C1CCC(CN)C(C=C)C1 + [H] (hydrogen atom)  404.9
C-H   C=CC1CC(C(C)=O)CC[C]1CN + [H] (hydrogen atom)      411.5
C-H   C=CC1CC(C(C)=O)[CH]CC1CN + [H] (hydrogen atom)     413.0
C-H   C=CC1[CH]C(C(C)=O)CCC1CN + [H] (hydrogen atom)     414.2
N-H   C=CC1CC(C(C)=O)CCC1C[NH] + [H] (hydrogen atom)     415.2
C-C   [CH]=C (vinyl radical) + CC(=O)C1C[CH]C(CN)CC1     415.5
C-H   C=CC1CC(C(C)=O)C[CH]C1CN + [H] (hydrogen atom)     415.5
C-H   C=[C]C1CC(C(C)=O)CCC1CN + [H] (hydrogen atom)      449.2
C-H   [CH]=CC1CC(C(C)=O)CCC1CN + [H] (hydrogen atom)     464.8

**CCOC1CCNCO1**

bond  radicals formed                          bond dissociation enthalpy (kJ/mol)
C-O   [CH2]C (ethyl radical) + [O]C1CCNCO1     361.0
C-C   [CH3] (methyl radical) + [CH2]OC1CCNCO1  368.0
C-O   CC[O] + [CH]1CCNCO1                      379.5
C-H   CCO[C]1CCNCO1 + [H] (hydrogen atom)      397.2
C-H   CCOC1CCN[CH]O1 + [H] (hydrogen atom)     399.1
C-H   C[CH]OC1CCNCO1 + [H] (hydrogen atom)     400.0
C-H   CCOC1C[CH]NCO1 + [H] (hydrogen atom)     400.8
N-H   CCOC1CC[N]CO1 + [H] (hydrogen atom)      410.4
C-H   CCOC1[CH]CNCO1 + [H] (hydrogen atom)     426.1
C-H   [CH2]COC1CCNCO1 + [H] (hydrogen atom)    428.7